**Geometry and vibrations of FC(F)(F)O[C@H]1C=CCC[C@H]1Br, C7H8BrF3O, computed (isolated molecules, Å, at the energy minimum)**

Harmonic vibrations (cm^-1): 40, 49, 85, 134, 173, 187, 234, 266, 310, 400, 427, 489, 508, 556, 617, 628, 673, 702, 745, 797, 872, 886, 921, 967, 988, 1003, 1032, 1073, 1084, 1131, 1171, 1182, 1204, 1242, 1270, 1278, 1320, 1327, 1365, 1381, 1387, 1412, 1432, 1481, 1504, 1702, 3022, 3064, 3079, 3090, 3098, 3124, 3166, 3195
Zero-point energy: 3.997 eV
Entropy at 298.15 K (vibrations below 60 cm^-1 counted as 60): 445.0 J/(mol K)
Rotational constants (GHz): 0.783, 0.595, 0.380

20
FC(F)(F)O[C@H]1C=CCC[C@H]1Br C7H8BrF3O
H 2.9161 -0.6213 -0.3162
H -0.7086 -2.1955 0.5862
C -2.7538 0.3814 0.2231
F -2.9779 1.1506 1.2926
H 1.3001 -2.6499 -0.6645
H 1.4031 0.6858 1.3920
H 2.2633 -0.7473 -1.9302
O -1.4996 0.4689 -0.2292
C 1.0491 -1.6255 -0.4187
C 1.9878 -0.5566 -0.8922
F -3.0803 -0.8696 0.5873
H 0.6493 1.0215 -1.5362
C -0.0568 -1.3858 0.2880
F -3.5728 0.7595 -0.7404
H 2.1618 1.6026 -0.8462
Br 0.1752 2.7730 0.9879
C 0.7095 0.9468 0.5942
C 1.3889 0.8425 -0.7553
C -0.4746 0.0024 0.6835
H -0.8798 0.0165 1.6944